Computed reaction enthalpies from bond strengths (gas phase, 298.15 K, bond dissociation enthalpies in kJ/mol, ±2 kJ/mol):

Oc1cc(C2CC2)no1 + O -> Oc1cc(O)on1 + C1CC1; broken C-C in Oc1cc(C2CC2)no1 493, O-H in O 496; formed C-O in Oc1cc(O)on1 491, C-H in C1CC1 455; ΔH 989 - 946 = 43 kJ/mol